Reaction enthalpies from bond strengths, computed (gas phase, 298.15 K, bond dissociation enthalpies in kJ/mol, ±2 kJ/mol)

CCc1cc(C(C)(C)C)n[nH]1 + F -> CF + CCc1cc(C(C)C)n[nH]1; broken C-C in CCc1cc(C(C)(C)C)n[nH]1 323, F-H in F 570; formed C-F in CF 461, C-H in CCc1cc(C(C)C)n[nH]1 365; ΔH 893 - 826 = 67 kJ/mol